## Geometry and vibrations of CC(=O)N[C@@]1(OC=O)[C@@H](NO)[C@@H](Cl)[C@H](N)[C@@H]1OC(F)(F)F, C9H13ClF3N3O5 (calculated, gas phase, Å, at the energy minimum)

Frequencies (harmonic, cm-1): 26, 29, 34, 45, 54, 63, 79, 86, 104, 153, 154, 173, 192, 199, 214, 237, 242, 276, 287, 294, 299, 309, 358, 368, 394, 424, 452, 458, 498, 543, 566, 590, 607, 628, 644, 654, 677, 702, 726, 784, 834, 850, 857, 899, 933, 953, 956, 995, 1004, 1032, 1048, 1061, 1075, 1092, 1120, 1136, 1170, 1187, 1204, 1216, 1217, 1238, 1266, 1276, 1282, 1295, 1310, 1314, 1344, 1347, 1358, 1407, 1407, 1410, 1420, 1442, 1478, 1496, 1515, 1541, 1658, 1766, 1774, 3050, 3058, 3092, 3092, 3128, 3136, 3166, 3169, 3513, 3515, 3582, 3606, 3805
Zero-point energy: 156.8 kcal/mol
Entropy at 298.15 K (vibrations below 60 cm^-1 counted as 60): 640.3 J/(mol K)
Rotational constants (GHz): 0.336, 0.249, 0.208

34
CC(=O)N[C@@]1(OC=O)[C@@H](NO)[C@@H](Cl)[C@H](N)[C@@H]1OC(F)(F)F
H -2.0465 2.9424 1.3971
O -0.1326 1.0310 -2.0630
C 0.8128 -1.0364 -1.3303
O 3.0962 1.2267 1.7026
N 1.0512 -1.4249 -2.6956
C -1.1302 1.3521 -2.9080
C -0.3678 -0.0883 -1.1917
H 1.3161 -0.6286 -3.2597
H -2.5453 -2.9777 2.1900
F -0.7530 2.4302 -3.5757
H 3.6316 0.4410 1.8463
C -0.2309 0.4132 0.2559
H 0.1030 -0.7053 1.9655
C 1.2754 0.7400 0.3567
H 0.5653 -1.9313 -0.7610
O -1.0951 1.5613 0.3516
F -1.3787 0.3797 -3.7860
C -1.9388 -2.1254 2.4797
F -2.2742 1.6151 -2.2850
H 2.6117 0.1966 -1.2745
C 1.9491 -0.3051 -0.5765
C -1.2686 2.1847 1.5158
C -1.7732 -1.2237 1.2844
H 1.2416 1.3846 2.2647
H 1.7907 -2.1114 -2.7483
O -0.6791 1.9728 2.5420
Cl 2.9731 -1.5069 0.2619
O -2.6518 -1.0416 0.4666
H -2.4711 -1.5743 3.2539
H -1.3323 -0.5435 -1.3872
H -0.9875 -2.4639 2.8837
N 1.7634 0.7049 1.7225
H 1.4220 1.7225 -0.0984
N -0.5468 -0.6102 1.2000